Conformers of OB(O)[SiH2]CCF (calculated, gas phase, atoms numbered as in the SMILES, hydrogens last, from a machine-learned potential, ±0.1 kcal/mol)

conformer	shape	relative energy (kcal/mol)
1	H8-O1-B2-O3 179°; O1-B2-O3-H9 -1°; O1-B2-Si4-C5 -30°; B2-Si4-C5-C6 71°; Si4-C5-C6-F7 -58°	0.00
2	H8-O1-B2-O3 -178°; O1-B2-O3-H9 -180°; O1-B2-Si4-C5 -145°; B2-Si4-C5-C6 -74°; Si4-C5-C6-F7 55°	2.00
3	H8-O1-B2-O3 0°; O1-B2-O3-H9 1°; O1-B2-Si4-C5 179°; B2-Si4-C5-C6 -61°; Si4-C5-C6-F7 -180°	5.39